Calculated deprotonation enthalpies of Nc1nc(Cl)c[nH]1 (isolated molecules, 298.15 K, machine-learned potential, ±0.019 eV)

ion formed	atom	deprotonation enthalpy (eV)
Nc1nc(Cl)c[n-]1	N	14.788
[NH-]c1nc(Cl)c[nH]1	N	15.410